**Conformers of CC#C[C@@H](Cl)CCS(C)(=O)=O (calculated, gas phase, atoms numbered as in the SMILES, hydrogens last, machine-learned potential, ±0.1 kcal/mol)**

conformer  shape                                                   relative energy (kcal/mol)
1          C3-C4-C6-C7 -60°; C4-C6-C7-S8 175°; C6-C7-S8-C9 177°    0.00
2          C3-C4-C6-C7 -56°; C4-C6-C7-S8 179°; C6-C7-S8-C9 73°     0.18
3          C3-C4-C6-C7 -55°; C4-C6-C7-S8 -180°; C6-C7-S8-C9 72°    0.19
4          C3-C4-C6-C7 60°; C4-C6-C7-S8 77°; C6-C7-S8-C9 71°       0.72
5          C3-C4-C6-C7 179°; C4-C6-C7-S8 -172°; C6-C7-S8-C9 -177°  0.73